# Interaction energies, calculated (gas phase, molecules kept rigid in the shapes that they have in contact, zero with the same shapes far apart, ±0.1 kcal/mol)

## O=C1NC[C@@H]1[SiH3] and benzonitrile (N#Cc1ccccc1), H···N

distance (Å),energy (kcal/mol)
1.71,-4.0
1.91,-8.0
2.11,-8.9
2.31,-8.5
2.51,-7.5
2.81,-5.9
3.11,-4.6
3.61,-3.0
4.11,-2.0
5.11,-1.0
6.11,-0.6
8.11,-0.3

## Br/C=C/CBr and hydrogen fluoride (F), Br···H

distance (Å),energy (kcal/mol)
2.01,-2.2
2.21,-4.9
2.41,-5.4
2.61,-5.1
2.81,-4.5
3.11,-3.4
3.41,-2.5
3.91,-1.5
4.41,-0.8
5.41,-0.2
6.41,-0.1
8.41,0.0

## hydrogen cyanide (C#N) and aniline (Nc1ccccc1), C···C

distance (Å),energy (kcal/mol)
2.85,-3.4
3.05,-5.3
3.25,-5.7
3.45,-5.4
3.65,-4.9
3.95,-3.9
4.25,-3.0
4.75,-2.0
5.25,-1.3
6.25,-0.6
7.25,-0.3
9.25,-0.1

## ethylamine (CCN) and phenol (Oc1ccccc1), N···H

distance (Å),energy (kcal/mol)
1.44,-4.2
1.64,-9.6
1.84,-10.8
2.04,-10.1
2.24,-8.8
2.54,-6.8
2.84,-5.0
3.34,-3.1
3.84,-1.9
4.84,-0.9
5.84,-0.4
7.84,-0.2

## NC(=O)C[SiH2]Br and benzonitrile (N#Cc1ccccc1), Br···H

distance (Å),energy (kcal/mol)
2.56,-4.6
2.76,-7.8
2.96,-8.6
3.16,-8.1
3.36,-7.3
3.66,-5.9
3.96,-4.6
4.46,-3.1
4.96,-2.1
5.96,-1.1
6.96,-0.7
8.96,-0.3

## tetramethylammonium (C[N+](C)(C)C) and formamide (NC=O), C···O

distance (Å),energy (kcal/mol)
2.82,-14.3
3.02,-17.0
3.22,-17.7
3.42,-17.2
3.62,-16.3
3.92,-14.5
4.22,-12.6
4.72,-10.1
5.22,-8.2
6.22,-5.7
7.22,-4.3
9.22,-2.6